Reaction thermochemistry, calculated (isolated molecules, 298.15 K, machine-learned potential, ±0.8 kcal/mol)

reaction: type, ΔH (kcal/mol)
NCC(O)NC(=O)c1ccccc1 + chlorine (ClCl) ⇌ NCC(O)NC(=O)c1cccc(Cl)c1 + hydrogen chloride (Cl): chlorination of the aromatic ring, -29.0
NCC(O)NC(=O)c1ccccc1 + water (O) ⇌ NCC(N)O + benzoic acid (O=C(O)c1ccccc1): hydrolysis of the C(=O)-N bond, 6.4
NCC(O)NC(=O)c1ccccc1 + nitric acid (O[N+](=O)[O-]) ⇌ NCC(O)NC(=O)c1ccc([N+](=O)[O-])cc1 + water (O): nitration of the aromatic ring with nitric acid, -27.6
NCC(O)NC(=O)c1ccccc1 ⇌ NC=CNC(=O)c1ccccc1 + water (O): loss of water, 12.2
NCC(S)NC(=O)c1ccccc1 + chlorine (ClCl) ⇌ NCC(S)NC(=O)c1cccc(Cl)c1 + hydrogen chloride (Cl): chlorination of the aromatic ring, -25.8
NCC(S)NC(=O)c1ccccc1 + nitric acid (O[N+](=O)[O-]) ⇌ NCC(S)NC(=O)c1cccc([N+](=O)[O-])c1 + water (O): nitration of the aromatic ring with nitric acid, -27.8
NCC(S)NC(=O)c1ccccc1 + water (O) ⇌ NCC(N)S + benzoic acid (O=C(O)c1ccccc1): hydrolysis of the C(=O)-N bond, 6.3
NCC(S)NC(=O)c1ccccc1 + methane (C) ⇌ CC(S)NC(=O)c1ccccc1 + methylamine (CN): exchange of groups with methane, 7.0
O=C(NC(Br)Br)c1ccccc1 + hydrogen chloride (Cl) ⇌ O=C(NC(Cl)Br)c1ccccc1 + hydrogen bromide (Br): exchange of bromine for chlorine, 1.5
O=C(NC(Br)Br)c1ccccc1 + methane (C) ⇌ toluene (Cc1ccccc1) + O=CNC(Br)Br: exchange of groups with methane, 9.6
O=C(NC(Br)Br)c1ccccc1 + water (O) ⇌ NC(Br)Br + benzoic acid (O=C(O)c1ccccc1): hydrolysis of the C(=O)-N bond, 0.9
O=C(NC(Br)Br)c1ccccc1 + chlorine (ClCl) ⇌ O=C(NC(Cl)(Br)Br)c1ccccc1 + hydrogen chloride (Cl): chlorination of a saturated carbon, -18.1
O=C(NC(Br)C(F)(F)F)c1ccccc1 + chlorine (ClCl) ⇌ O=C(NC(Br)C(F)(F)F)c1cccc(Cl)c1 + hydrogen chloride (Cl): chlorination of the aromatic ring, -28.5
O=C(NC(Br)C(F)(F)F)c1ccccc1 + chlorine (ClCl) ⇌ O=C(NC(Br)C(F)(F)F)c1ccc(Cl)cc1 + hydrogen chloride (Cl): chlorination of the aromatic ring, -28.8
O=C(NC(Br)C(F)(F)F)c1ccccc1 + methane (C) ⇌ CC(Br)NC(=O)c1ccccc1 + fluoroform (FC(F)F): exchange of groups with methane, 1.4
O=C(NC(Br)C(F)(F)F)c1ccccc1 + chlorine (ClCl) ⇌ O=C(NC(Cl)(Br)C(F)(F)F)c1ccccc1 + hydrogen chloride (Cl): chlorination of a saturated carbon, -17.7